Bonds broken and formed (computed, gas phase, 298.15 K, bond dissociation enthalpies in kcal/mol, machine-learned potential, ±0.5 kcal/mol)

C=CCC(=O)OCC#N + Br (hydrogen bromide) → C=CCC(=O)OCBr + C#N (hydrogen cyanide); broken C-C in C=CCC(=O)OCC#N 114.4, Br-H in Br (hydrogen bromide) 87.2; formed C-Br in C=CCC(=O)OCBr 66.3, C-H in C#N (hydrogen cyanide) 126.3; ΔH 201.6 - 192.6 = 9.0 kcal/mol